**Computed conformers of C=Cc1ccc(Cl)o1 (gas phase, atoms numbered as in the SMILES, hydrogens last, machine-learned potential, ±0.1 kcal/mol)**

{"conformer": "1", "shape": "C1-C2-C3-C4 -180°", "energy_above_the_lowest_kcal_per_mol": 0.00}
{"conformer": "2", "shape": "C1-C2-C3-C4 0°", "energy_above_the_lowest_kcal_per_mol": 1.39}